Conformers (computed, gas phase, atoms numbered as in the SMILES, hydrogens last, ±0.004 eV):

**CS(=O)(=O)CC(O)(O)Br**

conformer: shape | relative energy (eV)
- 1: C1-S2-C5-C6 93°; S2-C5-C6-O7 51°; C5-C6-O7-H15 -47°; C5-C6-O8-H16 -169°; hydrogen bond O7-H···O4 1.83 Å | 0.000
- 2: C1-S2-C5-C6 79°; S2-C5-C6-O7 61°; C5-C6-O7-H15 -47°; C5-C6-O8-H16 174°; hydrogen bond O7-H···O4 1.86 Å | 0.012
- 3: C1-S2-C5-C6 148°; S2-C5-C6-O7 -59°; C5-C6-O7-H15 52°; C5-C6-O8-H16 174°; hydrogen bond O7-H···O4 1.88 Å | 0.127
- 4: C1-S2-C5-C6 -154°; S2-C5-C6-O7 64°; C5-C6-O7-H15 -51°; C5-C6-O8-H16 171°; hydrogen bond O7-H···O3 1.87 Å | 0.149

**CS(=O)(=O)CC(O)(O)C#N**

- 1: C1-S2-C5-C6 -80°; S2-C5-C6-O7 -60°; C5-C6-O7-H16 46°; C5-C6-O8-H17 -174°; hydrogen bond O7-H···O4 1.86 Å | 0.000
- 2: C1-S2-C5-C6 -87°; S2-C5-C6-O7 -178°; C5-C6-O7-H16 165°; C5-C6-O8-H17 51°; hydrogen bond O8-H···O3 1.89 Å | 0.068
- 3: C1-S2-C5-C6 -154°; S2-C5-C6-O7 64°; C5-C6-O7-H16 -51°; C5-C6-O8-H17 172°; hydrogen bond O7-H···O3 1.87 Å | 0.145
- 4: C1-S2-C5-C6 180°; S2-C5-C6-O7 -65°; C5-C6-O7-H16 44°; C5-C6-O8-H17 -43°; hydrogen bond O7-H···O3 2.01 Å; hydrogen bond O8-H···O4 2.01 Å | 0.169